Deprotonation enthalpies (computed, isolated molecules, 298.15 K, ±2 kJ/mol)

CON1CCOC(O)C1

ion formed	atom	deprotonation enthalpy (kJ/mol)
CON1CCOC([O-])C1	O	1516

CSC1CN(N)CCO1

ion formed	atom	deprotonation enthalpy (kJ/mol)
CSC1CN([NH-])CCO1	N	1614